# Calculated isomers (gas phase, 298.15 K)

## C10H8N2O2 (±0.6 kcal/mol)

isomer: enthalpy above the lowest of these (kcal/mol)
- NC(=O)c1ccc2ccc(O)nc2c1: 0.0
- NC(=O)c1ccc2ccc(O)cc2n1: 4.5
- O=C(O)c1c[nH]c(-c2ccccc2)n1: 7.7
- CC(=O)c1ccc(C(N)=O)cc1C#N: 20.9
- Nc1ccc(-c2cc(C=O)no2)cc1: 60.9
- Nc1ccc(-c2cc(C=O)on2)cc1: 63.0
- CC(=O)c1cc(-c2ccncc2)no1: 64.0
- N#Cc1cc(C2CC2)cc([N+](=O)[O-])c1: 113.5

## C8H12N5OPS (±0.3 kcal/mol)

- CP(C)/C=C(/Sc1cnncn1)N(N)C=O: 0.0
- CP(C)/C=C(\Sc1cnncn1)N(N)C=O: 1.0

## C11H16ClF3NO5P (±0.3 kcal/mol)

- CNC(=O)[C@@H]1O[C@H](O[C@@H](Cl)C(F)(F)F)[C@@H](C(=O)O)[C@@H]1P(C)C: 0.0
- CNC(=O)[C@@H]1O[C@@H](O[C@H](Cl)C(F)(F)F)[C@@H](C(=O)O)[C@@H]1P(C)C: 0.0
- CNC(=O)[C@@H]1O[C@@H](O[C@H](Cl)C(F)(F)F)[C@@H](C(=O)O)[C@H]1P(C)C: 2.0
- CNC(=O)[C@@H]1O[C@H](O[C@@H](Cl)C(F)(F)F)[C@H](C(=O)O)[C@@H]1P(C)C: 3.2